## Bond lengths and angles of FC(F)(F)O[C@@H]1[C@H]2CCN[C@H]21, computed (gas phase, atoms numbered as in the SMILES, hydrogens last)

bond,length (Å)
F1-C2,1.321
C2-F3,1.338
C2-F4,1.337
C2-O5,1.341
O5-C6,1.417
C6-C7,1.495
C7-C8,1.513
C8-C9,1.533
C9-N10,1.471
N10-C11,1.440
C11-C6,1.508
C11-C7,1.500

angle,value (degrees)
F1-C2-F3,108.4
F1-C2-F4,108.2
F1-C2-O5,108.2
F3-C2-F4,106.5
F3-C2-O5,112.4
F4-C2-O5,113.0
C2-O5-C6,114.7
O5-C6-C7,113.3
O5-C6-C11,117.5
C7-C6-C11,59.9
C6-C7-C8,116.9
C6-C7-C11,60.5
C8-C7-C11,106.4
C7-C8-C9,103.7